Calculated positions (Å), relaxed molecules. Atoms in the order of the SMILES, hydrogens last

**CC(=O)O/C=C\C(=O)OCS(C)(=O)=O**

Bonds of each atom but hydrogen, with their lengths:
C1: C2 1.492, H15 1.087, H16 1.089, H17 1.084
C2: C1 1.492, O3 1.196, O4 1.380
O3: C2 1.196
O4: C2 1.380, C5 1.355
C5: O4 1.355, C6 1.338, H18 1.081
C6: C5 1.338, C7 1.468, H19 1.078
C7: C6 1.468, O8 1.206, O9 1.356
O8: C7 1.206
O9: C7 1.356, C10 1.410
C10: O9 1.410, S11 1.794, H20 1.086, H21 1.087
S11: C10 1.794, C12 1.764, O13 1.433, O14 1.432
C12: S11 1.764, H22 1.088, H23 1.087, H24 1.085
O13: S11 1.433
O14: S11 1.432

Double bonds: C2=O3, C5=C6, C7=O8, S11=O13, S11=O14

Angles: C1–C2–O3 128°, C1–C2–O4 109°, O3–C2–O4 123°, C2–O4–C5 117°, O4–C5–C6 122°, C5–C6–C7 126°, C6–C7–O8 124°, C6–C7–O9 113°, O8–C7–O9 123°, C7–O9–C10 116°, O9–C10–S11 110°, C10–S11–C12 104°, C10–S11–O13 105°, C10–S11–O14 109°, C12–S11–O13 109°, C12–S11–O14 108°, O13–S11–O14 121°

C1: at (1.336, 1.342, -2.676)
C2: at (1.920, 0.054, -2.201)
O3: at (2.970, -0.431, -2.506)
O4: at (1.040, -0.551, -1.327)
C5: at (1.397, -1.755, -0.817)
C6: at (0.692, -2.357, 0.148)
C7: at (-0.481, -1.806, 0.838)
O8: at (-0.802, -2.099, 1.963)
O9: at (-1.160, -0.913, 0.076)
C10: at (-2.188, -0.193, 0.718)
S11: at (-1.615, 1.444, 1.178)
C12: at (-0.368, 1.130, 2.385)
O13: at (-2.733, 2.074, 1.815)
O14: at (-0.992, 2.047, 0.038)
H15: at (0.840, 1.856, -1.856)
H16: at (0.580, 1.120, -3.428)
H17: at (2.116, 1.951, -3.119)
H18: at (2.303, -2.180, -1.225)
H19: at (1.065, -3.288, 0.543)
H20: at (-2.553, -0.697, 1.608)
H21: at (-2.986, -0.018, 0.001)
H22: at (-0.061, 2.111, 2.743)
H23: at (0.470, 0.624, 1.912)
H24: at (-0.786, 0.536, 3.191)

**O=C(O)C[C@@H]1O[C@@H]1CF**

Bonds of each atom but hydrogen, with their lengths:
O1: C2 1.203
C2: O1 1.203, O3 1.346, C4 1.506
O3: C2 1.346, H10 0.966
C4: C2 1.506, C5 1.504, H11 1.089, H12 1.090
C5: C4 1.504, O6 1.428, C7 1.461, H13 1.084
O6: C5 1.428, C7 1.433
C7: C5 1.461, O6 1.433, C8 1.491, H14 1.084
C8: C7 1.491, F9 1.387, H15 1.088, H16 1.088
F9: C8 1.387

Double bond: O1=C2

Angles: O1–C2–O3 123°, O1–C2–C4 126°, O3–C2–C4 112°, C2–C4–C5 112°, C4–C5–O6 116°, C4–C5–C7 124°, O6–C5–C7 59°, C5–O6–C7 61°, C5–C7–O6 59°, C5–C7–C8 123°, O6–C7–C8 118°, C7–C8–F9 109°

O1: at (-1.082, 1.279, 1.117)
C2: at (-1.474, 0.153, 0.958)
O3: at (-2.415, -0.411, 1.737)
C4: at (-0.971, -0.809, -0.086)
C5: at (-0.244, -0.113, -1.203)
O6: at (0.863, -0.816, -1.769)
C7: at (1.113, 0.415, -1.079)
C8: at (1.887, 0.351, 0.194)
F9: at (3.243, 0.331, -0.095)
H10: at (-2.654, 0.250, 2.399)
H11: at (-1.810, -1.387, -0.470)
H12: at (-0.310, -1.519, 0.411)
H13: at (-0.883, 0.364, -1.937)
H14: at (1.395, 1.233, -1.732)
H15: at (1.682, 1.232, 0.799)
H16: at (1.657, -0.550, 0.758)

**C=CC/C=C/[Si](C)(C)C**

Bonds of each atom but hydrogen, with their lengths:
C1: C2 1.333, H10 1.082, H11 1.080
C2: C1 1.333, C3 1.504, H12 1.084
C3: C2 1.504, C4 1.497, H13 1.093, H14 1.094
C4: C3 1.497, C5 1.339, H15 1.088
C5: C4 1.339, Si6 1.861, H16 1.089
Si6: C5 1.861, C7 1.870, C8 1.868, C9 1.869
C7: Si6 1.870, H17 1.092, H18 1.091, H19 1.090
C8: Si6 1.868, H20 1.092, H21 1.091, H22 1.090
C9: Si6 1.869, H23 1.090, H24 1.091, H25 1.091

Double bonds: C1=C2, C4=C5

Angles: C1–C2–C3 125°, C2–C3–C4 114°, C3–C4–C5 125°, C4–C5–Si6 124°, C5–Si6–C7 109°, C5–Si6–C8 109°, C5–Si6–C9 109°, C7–Si6–C8 110°, C7–Si6–C9 109°, C8–Si6–C9 110°

C1: at (-3.588, 0.219, 0.198)
C2: at (-3.438, -0.990, -0.343)
C3: at (-2.122, -1.628, -0.696)
C4: at (-0.953, -0.695, -0.638)
C5: at (0.092, -0.816, 0.190)
Si6: at (1.535, 0.359, 0.227)
C7: at (1.707, 1.081, 1.943)
C8: at (1.249, 1.730, -1.009)
C9: at (3.102, -0.565, -0.204)
H10: at (-2.737, 0.847, 0.425)
H11: at (-4.570, 0.603, 0.431)
H12: at (-4.320, -1.587, -0.545)
H13: at (-1.946, -2.480, -0.034)
H14: at (-2.204, -2.041, -1.706)
H15: at (-0.991, 0.141, -1.333)
H16: at (0.078, -1.662, 0.876)
H17: at (1.871, 0.297, 2.685)
H18: at (2.553, 1.768, 1.993)
H19: at (0.810, 1.630, 2.231)
H20: at (1.143, 1.340, -2.023)
H21: at (2.091, 2.423, -1.008)
H22: at (0.350, 2.300, -0.773)
H23: at (3.274, -1.389, 0.488)
H24: at (3.970, 0.094, -0.162)
H25: at (3.044, -0.982, -1.211)

**[SiH3]Cc1ccco1**

Bonds of each atom but hydrogen, with their lengths:
Si1: C2 1.883, H8 1.474, H9 1.475, H10 1.476
C2: Si1 1.883, C3 1.482, H11 1.090, H12 1.092
C3: C2 1.482, C4 1.359, O7 1.364
C4: C3 1.359, C5 1.434, H13 1.075
C5: C4 1.434, C6 1.353, H14 1.075
C6: C5 1.353, O7 1.363, H15 1.074
O7: C3 1.364, C6 1.363

Aromatic bonds: C3:C4, C3:O7, C4:C5, C5:C6, C6:O7

Angles: Si1–C2–C3 112°, C2–C3–C4 134°, C2–C3–O7 116°, C4–C3–O7 110°, C3–C4–C5 106°, C4–C5–C6 106°, C5–C6–O7 110°, C3–O7–C6 107°

Si1: at (-1.606, -0.935, -1.498)
C2: at (-1.081, 0.660, -0.646)
C3: at (0.114, 0.473, 0.211)
C4: at (0.301, 0.344, 1.551)
C5: at (1.706, 0.138, 1.748)
C6: at (2.263, 0.155, 0.515)
O7: at (1.308, 0.355, -0.437)
H8: at (-0.468, -1.516, -2.233)
H9: at (-2.070, -1.897, -0.480)
H10: at (-2.706, -0.661, -2.443)
H11: at (-1.908, 1.015, -0.031)
H12: at (-0.883, 1.426, -1.398)
H13: at (-0.465, 0.395, 2.303)
H14: at (2.226, 0.000, 2.679)
H15: at (3.269, 0.050, 0.155)

**C[S@@](=O)[C@H](Br)COc1ccccc1**

Bonds of each atom but hydrogen, with their lengths:
C1: S2 1.799, H14 1.088, H15 1.086, H16 1.087
S2: C1 1.799, O3 1.484, C4 1.824
O3: S2 1.484
C4: S2 1.824, Br5 1.932, C6 1.520, H17 1.088
Br5: C4 1.932
C6: C4 1.520, O7 1.409, H18 1.092, H19 1.087
O7: C6 1.409, C8 1.371
C8: O7 1.371, C9 1.393, C13 1.395
C9: C8 1.393, C10 1.396, H20 1.081
C10: C9 1.396, C11 1.385, H21 1.082
C11: C10 1.385, C12 1.393, H22 1.081
C12: C11 1.393, C13 1.384, H23 1.082
C13: C8 1.395, C12 1.384, H24 1.080

Double bond: S2=O3
Aromatic bonds: C8:C9, C8:C13, C9:C10, C10:C11, C11:C12, C12:C13

Angles: C1–S2–O3 106°, C1–S2–C4 98°, O3–S2–C4 104°, S2–C4–Br5 109°, S2–C4–C6 113°, Br5–C4–C6 113°, C4–C6–O7 112°, C6–O7–C8 118°, O7–C8–C9 125°, O7–C8–C13 115°, C9–C8–C13 120°, C8–C9–C10 119°, C9–C10–C11 121°, C10–C11–C12 119°, C11–C12–C13 120°, C8–C13–C12 120°

C1: at (3.535, 1.793, -0.224)
S2: at (2.459, 1.371, 1.154)
O3: at (1.341, 2.347, 1.125)
C4: at (1.736, -0.157, 0.470)
Br5: at (3.069, -1.556, 0.475)
C6: at (1.089, 0.037, -0.892)
O7: at (0.119, -0.952, -1.149)
C8: at (-1.089, -0.839, -0.511)
C9: at (-1.451, 0.218, 0.321)
C10: at (-2.721, 0.213, 0.900)
C11: at (-3.614, -0.819, 0.663)
C12: at (-3.235, -1.869, -0.171)
C13: at (-1.980, -1.884, -0.755)
H14: at (2.918, 2.033, -1.087)
H15: at (4.088, 2.674, 0.089)
H16: at (4.218, 0.972, -0.428)
H17: at (0.992, -0.446, 1.209)
H18: at (0.657, 1.039, -0.936)
H19: at (1.831, -0.069, -1.679)
H20: at (-0.780, 1.038, 0.533)
H21: at (-2.999, 1.035, 1.546)
H22: at (-4.594, -0.810, 1.119)
H23: at (-3.921, -2.682, -0.368)
H24: at (-1.667, -2.689, -1.404)

**NCC(=O)OC(=O)COC(F)(F)F**

Bonds of each atom but hydrogen, with their lengths:
N1: C2 1.441, H14 1.011, H15 1.011
C2: N1 1.441, C3 1.508, H16 1.090, H17 1.091
C3: C2 1.508, O4 1.196, O5 1.376
O4: C3 1.196
O5: C3 1.376, C6 1.378
C6: O5 1.378, O7 1.189, C8 1.512
O7: C6 1.189
C8: C6 1.512, O9 1.426, H18 1.087, H19 1.088
O9: C8 1.426, C10 1.346
C10: O9 1.346, F11 1.318, F12 1.333, F13 1.335
F11: C10 1.318
F12: C10 1.333
F13: C10 1.335

Double bonds: C3=O4, C6=O7

Angles: N1–C2–C3 115°, C2–C3–O4 127°, C2–C3–O5 110°, O4–C3–O5 123°, C3–O5–C6 118°, O5–C6–O7 121°, O5–C6–C8 117°, O7–C6–C8 123°, C6–C8–O9 109°, C8–O9–C10 115°, O9–C10–F11 108°, O9–C10–F12 112°, O9–C10–F13 112°, F11–C10–F12 109°, F11–C10–F13 109°, F12–C10–F13 107°

N1: at (2.912, 0.563, 1.249)
C2: at (2.333, 0.147, -0.003)
C3: at (1.079, -0.682, 0.112)
O4: at (0.511, -0.994, 1.117)
O5: at (0.658, -1.088, -1.134)
C6: at (-0.632, -1.556, -1.258)
O7: at (-0.862, -2.546, -1.875)
C8: at (-1.723, -0.707, -0.646)
O9: at (-1.266, 0.641, -0.552)
C10: at (-2.046, 1.446, 0.193)
F11: at (-1.506, 2.648, 0.190)
F12: at (-2.151, 1.027, 1.454)
F13: at (-3.286, 1.532, -0.294)
H14: at (3.150, -0.242, 1.812)
H15: at (2.240, 1.095, 1.786)
H16: at (3.056, -0.426, -0.584)
H17: at (2.080, 1.018, -0.610)
H18: at (-2.593, -0.772, -1.295)
H19: at (-1.953, -1.106, 0.340)

**C=C[C@@H](N/C=C/SC)C(F)F**

Bonds of each atom but hydrogen, with their lengths:
C1: C2 1.329, H12 1.080, H13 1.081
C2: C1 1.329, C3 1.507, H14 1.083
C3: C2 1.507, N4 1.446, C9 1.518, H15 1.098
N4: C3 1.446, C5 1.388, H16 1.007
C5: N4 1.388, C6 1.342, H17 1.083
C6: C5 1.342, S7 1.752, H18 1.082
S7: C6 1.752, C8 1.806
C8: S7 1.806, H19 1.087, H20 1.088, H21 1.089
C9: C3 1.518, F10 1.362, F11 1.353, H22 1.090
F10: C9 1.362
F11: C9 1.353

Double bonds: C1=C2, C5=C6

Angles: C1–C2–C3 124°, C2–C3–N4 114°, C2–C3–C9 108°, N4–C3–C9 108°, C3–N4–C5 119°, N4–C5–C6 127°, C5–C6–S7 120°, C6–S7–C8 100°, C3–C9–F10 110°, C3–C9–F11 110°, F10–C9–F11 107°

C1: at (0.073, 1.851, -0.963)
C2: at (1.018, 0.942, -1.181)
C3: at (0.758, -0.537, -1.307)
N4: at (-0.586, -0.921, -0.935)
C5: at (-0.911, -1.041, 0.409)
C6: at (-0.207, -0.576, 1.452)
S7: at (-0.740, -0.894, 3.090)
C8: at (-1.082, 0.789, 3.649)
C9: at (0.970, -0.934, -2.757)
F10: at (0.744, -2.268, -2.915)
F11: at (2.255, -0.701, -3.109)
H12: at (0.319, 2.901, -0.901)
H13: at (-0.960, 1.560, -0.831)
H14: at (2.052, 1.240, -1.301)
H15: at (1.503, -1.087, -0.717)
H16: at (-0.942, -1.688, -1.482)
H17: at (-1.847, -1.556, 0.587)
H18: at (0.722, -0.038, 1.321)
H19: at (-1.888, 1.229, 3.067)
H20: at (-0.188, 1.404, 3.572)
H21: at (-1.380, 0.725, 4.694)
H22: at (0.315, -0.398, -3.444)

**CN(C(=O)O)c1ccc([N+](=O)[O-])cc1**

Bonds of each atom but hydrogen, with their lengths:
C1: N2 1.461, H15 1.091, H16 1.083, H17 1.086
N2: C1 1.461, C3 1.369, C6 1.413
C3: N2 1.369, O4 1.208, O5 1.354
O4: C3 1.208
O5: C3 1.354, H18 0.963
C6: N2 1.413, C7 1.399, C14 1.397
C7: C6 1.399, C8 1.385, H19 1.075
C8: C7 1.385, C9 1.386, H20 1.078
C9: C8 1.386, N10 1.464, C13 1.383
N10: C9 1.464, O11 1.223, O12 1.223
O11: N10 1.223
O12: N10 1.223
C13: C9 1.383, C14 1.387, H21 1.079
C14: C6 1.397, C13 1.387, H22 1.079

Double bonds: C3=O4, N10=O11
Aromatic bonds: C6:C7, C6:C14, C7:C8, C8:C9, C9:C13, C13:C14

Angles: C1–N2–C3 120°, C1–N2–C6 119°, C3–N2–C6 120°, N2–C3–O4 126°, N2–C3–O5 111°, O4–C3–O5 122°, N2–C6–C7 121°, N2–C6–C14 119°, C7–C6–C14 120°, C6–C7–C8 120°, C7–C8–C9 119°, C8–C9–N10 119°, C8–C9–C13 122°, N10–C9–C13 119°, C9–N10–O11 118°, C9–N10–O12 118°, O11–N10–O12 125°, C9–C13–C14 119°, C6–C14–C13 121°

C1: at (1.206, -2.209, 0.998)
N2: at (0.416, -1.651, -0.097)
C3: at (-0.161, -2.476, -1.025)
O4: at (-0.898, -2.141, -1.922)
O5: at (0.193, -3.767, -0.824)
C6: at (0.087, -0.277, -0.060)
C7: at (-0.116, 0.456, -1.234)
C8: at (-0.413, 1.807, -1.164)
C9: at (-0.495, 2.420, 0.076)
N10: at (-0.811, 3.848, 0.148)
O11: at (-0.824, 4.372, 1.253)
O12: at (-1.046, 4.431, -0.901)
C13: at (-0.288, 1.720, 1.251)
C14: at (0.001, 0.365, 1.178)
H15: at (0.581, -2.503, 1.842)
H16: at (1.743, -3.079, 0.642)
H17: at (1.919, -1.458, 1.324)
H18: at (-0.251, -4.252, -1.527)
H19: at (-0.052, -0.032, -2.190)
H20: at (-0.573, 2.388, -2.058)
H21: at (-0.362, 2.229, 2.199)
H22: at (0.142, -0.190, 2.092)